Effects of one substituent, calculated (isolated molecules, 298.15 K, from a machine-learned potential, ±0.5 kcal/mol):

Bond dissociation enthalpy

substituent: molecule; product; bond dissociation enthalpy (kcal/mol)
hydroxymethyl: O=CCS(=O)(=O)NCCO; O=CC[S](=O)=O + [NH]CCO; 77.7
hydroxy: O=CCS(=O)(=O)NCO; O=CC[S](=O)=O + [NH]CO; 78.2
bromo: O=CCS(=O)(=O)NCBr; O=CC[S](=O)=O + [NH]CBr; 77.5
cyano: N#CCNS(=O)(=O)CC=O; N#CC[NH] + O=CC[S](=O)=O; 77.1
carboxy: O=CCS(=O)(=O)NCC(=O)O; O=CC[S](=O)=O + [NH]CC(=O)O; 76.8
amino: NCNS(=O)(=O)CC=O; [NH]CN + O=CC[S](=O)=O; 76.7
isopropyl: CC(C)CNS(=O)(=O)CC=O; CC(C)C[NH] + O=CC[S](=O)=O; 77.1
dimethylamino: CN(C)CNS(=O)(=O)CC=O; CN(C)C[NH] + O=CC[S](=O)=O; 76.6
methyl: CCNS(=O)(=O)CC=O; CC[NH] + O=CC[S](=O)=O; 77.0
tert-butyl: CC(C)(C)CNS(=O)(=O)CC=O; CC(C)(C)C[NH] + O=CC[S](=O)=O; 77.1
cyclopropyl: O=CCS(=O)(=O)NCC1CC1; O=CC[S](=O)=O + [NH]CC1CC1; 77.8
methoxy: COCNS(=O)(=O)CC=O; COC[NH] + O=CC[S](=O)=O; 77.5
formyl: O=CCNS(=O)(=O)CC=O; [NH]CC=O + O=CC[S](=O)=O; 76.8
mercapto: O=CCS(=O)(=O)NCS; O=CC[S](=O)=O + [NH]CS; 75.8
trifluoromethyl: O=CCS(=O)(=O)NCC(F)(F)F; O=CC[S](=O)=O + [NH]CC(F)(F)F; 75.6
acetyl: CC(=O)CNS(=O)(=O)CC=O; CC(=O)C[NH] + O=CC[S](=O)=O; 77.6
fluoro: O=CCS(=O)(=O)NCF; O=CC[S](=O)=O + [NH]CF; 77.3
carbamoyl: NC(=O)CNS(=O)(=O)CC=O; [NH]CC(N)=O + O=CC[S](=O)=O; 75.5
vinyl: C=CCNS(=O)(=O)CC=O; C=CC[NH] + O=CC[S](=O)=O; 77.3
ethyl: CCCNS(=O)(=O)CC=O; CCC[NH] + O=CC[S](=O)=O; 77.0

acetyl: CSCN(C)C(=O)CC(C)=O; C[N]CSC + CC(=O)C[C]=O; 93.0
methylsulfonyl: CSCN(C)C(=O)CS(C)(=O)=O; C[N]CSC + CS(=O)(=O)C[C]=O; 96.8
dimethylamino: CSCN(C)C(=O)CN(C)C; C[N]CSC + CN(C)C[C]=O; 90.4
carbamoyl: CSCN(C)C(=O)CC(N)=O; C[N]CSC + NC(=O)C[C]=O; 94.2
vinyl: C=CCC(=O)N(C)CSC; C=CC[C]=O + C[N]CSC; 91.2
phenyl: CSCN(C)C(=O)Cc1ccccc1; C[N]CSC + O=[C]Cc1ccccc1; 92.8
trifluoromethyl: CSCN(C)C(=O)CC(F)(F)F; C[N]CSC + O=[C]CC(F)(F)F; 92.2
benzyl: CSCN(C)C(=O)CCc1ccccc1; C[N]CSC + O=[C]CCc1ccccc1; 92.9
acetoxy: CSCN(C)C(=O)COC(C)=O; C[N]CSC + CC(=O)OC[C]=O; 93.0
cyclopropyl: CSCN(C)C(=O)CC1CC1; C[N]CSC + O=[C]CC1CC1; 91.3
4-cyanophenyl: CSCN(C)C(=O)Cc1ccc(C#N)cc1; C[N]CSC + N#Cc1ccc(C[C]=O)cc1; 93.0
hydroxy: CSCN(C)C(=O)CO; C[N]CSC + O=[C]CO; 94.9
methoxycarbonyl: COC(=O)CC(=O)N(C)CSC; COC(=O)C[C]=O + C[N]CSC; 93.5
cyano: CSCN(C)C(=O)CC#N; C[N]CSC + N#CC[C]=O; 94.2
formyl: CSCN(C)C(=O)CC=O; C[N]CSC + O=[C]CC=O; 93.0
bromo: CSCN(C)C(=O)CBr; C[N]CSC + O=[C]CBr; 91.3
isopropyl: CSCN(C)C(=O)CC(C)C; C[N]CSC + CC(C)C[C]=O; 91.4
nitro: CSCN(C)C(=O)C[N+](=O)[O-]; C[N]CSC + O=[C]C[N+](=O)[O-]; 94.0
methyl: CCC(=O)N(C)CSC; CC[C]=O + C[N]CSC; 91.1
acetamido: CSCN(C)C(=O)CNC(C)=O; C[N]CSC + CC(=O)NC[C]=O; 94.8

Proton affinity

substituent: molecule; product; proton affinity (kcal/mol)
methyl: Cc1cnccc1C#N; Cc1c[nH+]ccc1C#N; 214.0
cyano: N#Cc1ccncc1C#N; N#Cc1cc[nH+]cc1C#N; 199.0
methylthio: CSc1cnccc1C#N; CSc1c[nH+]ccc1C#N; 213.2
hydroxymethyl: N#Cc1ccncc1CO; N#Cc1cc[nH+]cc1CO; 216.6
trifluoromethyl: N#Cc1ccncc1C(F)(F)F; N#Cc1cc[nH+]cc1C(F)(F)F; 203.1
chloro: N#Cc1ccncc1Cl; N#Cc1cc[nH+]cc1Cl; 206.3
bromo: N#Cc1ccncc1Br; N#Cc1cc[nH+]cc1Br; 207.2
fluoro: N#Cc1ccncc1F; N#Cc1cc[nH+]cc1F; 204.5
vinyl: C=Cc1cnccc1C#N; C=Cc1c[nH+]ccc1C#N; 213.6
carbamoyl: N#Cc1ccncc1C(N)=O; N#Cc1cc[nH+]cc1C(N)=O; 210.7
mercapto: N#Cc1ccncc1S; N#Cc1cc[nH+]cc1S; 211.1
methoxycarbonyl: COC(=O)c1cnccc1C#N; COC(=O)c1c[nH+]ccc1C#N; 210.8
benzyl: N#Cc1ccncc1Cc1ccccc1; N#Cc1cc[nH+]cc1Cc1ccccc1; 217.6
carboxy: N#Cc1ccncc1C(=O)O; N#Cc1cc[nH+]cc1C(=O)O; 208.0
acetyl: CC(=O)c1cnccc1C#N; CC(=O)c1c[nH+]ccc1C#N; 210.1
acetoxy: CC(=O)Oc1cnccc1C#N; CC(=O)Oc1c[nH+]ccc1C#N; 212.6
ethynyl: C#Cc1cnccc1C#N; C#Cc1c[nH+]ccc1C#N; 210.0
amino: N#Cc1ccncc1N; N#Cc1cc[nH+]cc1N; 217.1
acetamido: CC(=O)Nc1cnccc1C#N; CC(=O)Nc1c[nH+]ccc1C#N; 217.9
tert-butyl: CC(C)(C)c1cnccc1C#N; CC(C)(C)c1c[nH+]ccc1C#N; 217.3